Vibrations (calculated, gas phase, harmonic)

**C=CC/C=C/[C@@H]1C[C@H]1C1CC1, C11H16**

Harmonic vibrations (cm^-1): 30, 53, 64, 93, 110, 124, 201, 263, 267, 344, 390, 437, 446, 515, 584, 667, 741, 785, 800, 834, 862, 889, 909, 922, 925, 935, 944, 962, 991, 1021, 1047, 1053, 1062, 1075, 1076, 1099, 1118, 1138, 1141, 1154, 1165, 1203, 1222, 1241, 1255, 1297, 1320, 1330, 1347, 1355, 1407, 1448, 1456, 1472, 1482, 1508, 1524, 1689, 1717, 3026, 3072, 3125, 3140, 3141, 3144, 3145, 3147, 3149, 3151, 3152, 3155, 3229, 3234, 3235, 3242
Zero-point energy: 150.1 kcal/mol
Entropy at 298.15 K (vibrations below 60 cm^-1 counted as 60): 454.6 J/(mol K)
Rotational constants (GHz): 4.861, 0.337, 0.334

**C=CC/C=C\[C@@H]1C[C@@H]1C1CC1, C11H16**

Harmonic vibrations (cm^-1): 12, 24, 57, 91, 118, 182, 228, 268, 302, 313, 419, 479, 518, 542, 600, 630, 727, 773, 796, 835, 842, 854, 896, 909, 928, 937, 953, 971, 993, 1002, 1019, 1031, 1049, 1061, 1080, 1096, 1119, 1129, 1143, 1159, 1168, 1204, 1220, 1241, 1254, 1289, 1325, 1341, 1360, 1388, 1437, 1446, 1465, 1472, 1489, 1500, 1520, 1690, 1708, 3028, 3064, 3141, 3143, 3143, 3146, 3148, 3148, 3153, 3155, 3168, 3183, 3229, 3235, 3241, 3243
Zero-point energy: 150.3 kcal/mol
Entropy at 298.15 K (vibrations below 60 cm^-1 counted as 60): 448.3 J/(mol K)
Rotational constants (GHz): 2.913, 0.464, 0.449

**C=CC/C=C\[C@@H]1C[C@H]1C1CC1, C11H16**

Harmonic vibrations (cm^-1): 27, 54, 76, 86, 117, 159, 233, 243, 299, 347, 417, 453, 491, 524, 583, 648, 720, 762, 790, 828, 854, 897, 905, 923, 927, 931, 945, 969, 986, 1010, 1023, 1029, 1050, 1061, 1078, 1103, 1113, 1131, 1146, 1147, 1191, 1204, 1218, 1248, 1258, 1284, 1307, 1320, 1328, 1396, 1426, 1456, 1461, 1474, 1492, 1504, 1522, 1689, 1706, 3039, 3086, 3134, 3136, 3138, 3141, 3142, 3146, 3152, 3153, 3167, 3187, 3227, 3230, 3232, 3239
Zero-point energy: 150.3 kcal/mol
Entropy at 298.15 K (vibrations below 60 cm^-1 counted as 60): 448.3 J/(mol K)
Rotational constants (GHz): 1.441, 0.798, 0.570

**C=CC/C=C/[C@@H]1C[C@@H]1CCO, C10H16O**

Harmonic vibrations (cm^-1): 29, 50, 76, 104, 118, 137, 161, 197, 252, 278, 297, 360, 404, 420, 446, 544, 560, 610, 778, 812, 836, 843, 878, 916, 932, 946, 976, 991, 1011, 1023, 1044, 1050, 1058, 1065, 1083, 1125, 1136, 1174, 1188, 1224, 1242, 1246, 1255, 1296, 1320, 1325, 1329, 1333, 1357, 1415, 1436, 1449, 1462, 1477, 1502, 1502, 1533, 1689, 1722, 3000, 3017, 3042, 3051, 3052, 3095, 3134, 3138, 3140, 3143, 3147, 3154, 3163, 3231, 3238, 3860
Zero-point energy: 149.6 kcal/mol
Entropy at 298.15 K (vibrations below 60 cm^-1 counted as 60): 467.3 J/(mol K)
Rotational constants (GHz): 1.237, 0.653, 0.466